# Bond dissociation enthalpies (calculated, gas phase, 298.15 K, ±0.02 eV)

## C#Cc1ccc(F)nn1

| bond | radicals formed | bond dissociation enthalpy (eV) |
| --- | --- | --- |
| C-C | [C]#C + Fc1cc[c]nn1 | 5.844 |
| C-F | C#Cc1cc[c]nn1 + fluorine atom, [F] | 5.446 |
| C-H | [C]#Cc1ccc(F)nn1 + hydrogen atom, [H] | 5.815 |
| C-H | C#Cc1[c]cc(F)nn1 + hydrogen atom, [H] | 4.894 |
| C-H | C#Cc1c[c]c(F)nn1 + hydrogen atom, [H] | 4.913 |

## COCCOP(=O)(O)O

| bond | radicals formed | bond dissociation enthalpy (eV) |
| --- | --- | --- |
| C-O | methyl radical, [CH3] + [O]CCOP(=O)(O)O | 3.767 |
| C-O | methoxy radical, C[O] + [CH2]COP(=O)(O)O | 3.921 |
| C-C | [CH2]OC + [CH2]OP(=O)(O)O | 3.961 |
| C-O | [CH2]COC + [O]P(=O)(O)O | 4.236 |
| O-P | COCC[O] + O=[P](O)O | 5.076 |
| O-P | COCCO[P](=O)O + hydroxyl radical, [OH] | 5.444 |
| C-H | [CH2]OCCOP(=O)(O)O + hydrogen atom, [H] | 4.293 |
| C-H | CO[CH]COP(=O)(O)O + hydrogen atom, [H] | 4.199 |
| C-H | COC[CH]OP(=O)(O)O + hydrogen atom, [H] | 4.321 |
| O-H | COCCOP([O])(=O)O + hydrogen atom, [H] | 5.055 |

## COC(=O)N1C(OC)NC2CCCCC21

| bond | radicals formed | bond dissociation enthalpy (eV) |
| --- | --- | --- |
| C-O | methyl radical, [CH3] + COC1NC2CCCCC2N1C([O])=O | 3.745 |
| C-O | methoxy radical, C[O] + COC1NC2CCCCC2N1[C]=O | 4.291 |
| C-N | CO[C]=O + COC1[N]C2CCCCC2N1 | 4.263 |
| C-O | COC(=O)N1[CH]NC2CCCCC21 + methoxy radical, C[O] | 3.697 |
| C-O | COC(=O)N1C([O])NC2CCCCC21 + methyl radical, [CH3] | 3.728 |
| C-H | [CH2]OC(=O)N1C(OC)NC2CCCCC21 + hydrogen atom, [H] | 4.295 |
| C-H | CO[C]1NC2CCCCC2N1C(=O)OC + hydrogen atom, [H] | 4.152 |
| C-H | [CH2]OC1NC2CCCCC2N1C(=O)OC + hydrogen atom, [H] | 4.207 |
| N-H | COC(=O)N1C(OC)[N]C2CCCCC21 + hydrogen atom, [H] | 4.213 |
| C-H | COC(=O)N1C(OC)N[C]2CCCCC21 + hydrogen atom, [H] | 3.947 |
| C-H | COC(=O)N1C(OC)NC2[CH]CCCC21 + hydrogen atom, [H] | 4.266 |
| C-H | COC(=O)N1C(OC)NC2C[CH]CCC21 + hydrogen atom, [H] | 4.284 |
| C-H | COC(=O)N1C(OC)NC2CC[CH]CC21 + hydrogen atom, [H] | 4.279 |
| C-H | COC(=O)N1C(OC)NC2CCC[CH]C21 + hydrogen atom, [H] | 4.291 |
| C-H | COC(=O)N1[C]2CCCCC2NC1OC + hydrogen atom, [H] | 4.050 |

## CCCC(C)CF

| bond | radicals formed | bond dissociation enthalpy (eV) |
| --- | --- | --- |
| C-C | methyl radical, [CH3] + [CH2]CC(C)CF | 3.856 |
| C-C | ethyl radical, [CH2]C + [CH2]C(C)CF | 3.832 |
| C-C | [CH2]CC + C[CH]CF | 3.818 |
| C-C | CCC[CH]CF + methyl radical, [CH3] | 3.855 |
| C-C | C[CH]CCC + [CH2]F | 3.917 |
| C-F | [CH2]C(C)CCC + fluorine atom, [F] | 4.916 |
| C-H | [CH2]CCC(C)CF + hydrogen atom, [H] | 4.397 |
| C-H | C[CH]CC(C)CF + hydrogen atom, [H] | 4.274 |
| C-H | CC[CH]C(C)CF + hydrogen atom, [H] | 4.298 |
| C-H | CCC[C](C)CF + hydrogen atom, [H] | 4.206 |
| C-H | [CH2]C(CF)CCC + hydrogen atom, [H] | 4.400 |
| C-H | CCCC(C)[CH]F + hydrogen atom, [H] | 4.327 |

## COc1ccc(Br)s1

| bond | radicals formed | bond dissociation enthalpy (eV) |
| --- | --- | --- |
| C-O | methyl radical, [CH3] + [O]c1ccc(Br)s1 | 2.096 |
| C-O | methoxy radical, C[O] + Brc1cc[c]s1 | 4.438 |
| C-Br | COc1cc[c]s1 + bromine atom, [Br] | 3.635 |
| C-H | [CH2]Oc1ccc(Br)s1 + hydrogen atom, [H] | 4.269 |
| C-H | COc1[c]cc(Br)s1 + hydrogen atom, [H] | 5.034 |
| C-H | COc1c[c]c(Br)s1 + hydrogen atom, [H] | 5.043 |

## CCCCCCCS(C)(=O)=O

| bond | radicals formed | bond dissociation enthalpy (eV) |
| --- | --- | --- |
| C-C | methyl radical, [CH3] + [CH2]CCCCCS(C)(=O)=O | 3.882 |
| C-C | ethyl radical, [CH2]C + [CH2]CCCCS(C)(=O)=O | 3.846 |
| C-C | [CH2]CC + [CH2]CCCS(C)(=O)=O | 3.867 |
| C-C | [CH2]CCC + [CH2]CCS(C)(=O)=O | 3.875 |
| C-C | [CH2]CCCC + [CH2]CS(C)(=O)=O | 3.836 |
| C-C | [CH2]CCCCC + [CH2]S(C)(=O)=O | 4.024 |
| C-S | [CH2]CCCCCC + C[S](=O)=O | 3.149 |
| C-S | CCCCCCC[S](=O)=O + methyl radical, [CH3] | 3.108 |
| C-H | [CH2]CCCCCCS(C)(=O)=O + hydrogen atom, [H] | 4.413 |
| C-H | C[CH]CCCCCS(C)(=O)=O + hydrogen atom, [H] | 4.282 |
| C-H | CC[CH]CCCCS(C)(=O)=O + hydrogen atom, [H] | 4.292 |
| C-H | CCC[CH]CCCS(C)(=O)=O + hydrogen atom, [H] | 4.297 |
| C-H | CCCC[CH]CCS(C)(=O)=O + hydrogen atom, [H] | 4.303 |
| C-H | CCCCC[CH]CS(C)(=O)=O + hydrogen atom, [H] | 4.242 |
| C-H | CCCCCC[CH]S(C)(=O)=O + hydrogen atom, [H] | 4.353 |
| C-H | [CH2]S(=O)(=O)CCCCCCC + hydrogen atom, [H] | 4.534 |